**Dissociation curves of OC1=NCCO1 and OC=O, N···H (computed, isolated molecules, molecules kept rigid in the shapes that they have in contact, zero with the same shapes far apart, ±0.4 kJ/mol)**

distance (Å): energy (kJ/mol)
1.22: -14
1.42: -90
1.62: -106
1.82: -98
2.02: -83
2.32: -61
2.62: -43
3.12: -24
3.62: -14
4.62: -5
5.62: -2
7.62: -1